**Calculated conformers (gas phase, atoms numbered as in the SMILES, hydrogens last, ±0.1 kcal/mol)**

OB(O)[C@H]1C[C@H]1CC[C@@H]1CS1

conformer: shape, ΔE (kcal/mol)
1: H12-O1-B2-O3 2°; O1-B2-O3-H13 -175°; O1-B2-C4-C5 177°; C5-C6-C7-C8 148°; C6-C7-C8-C9 57°, 0.00
2: H12-O1-B2-O3 2°; O1-B2-O3-H13 -174°; O1-B2-C4-C5 178°; C5-C6-C7-C8 151°; C6-C7-C8-C9 -180°, 0.59
3: H12-O1-B2-O3 0°; O1-B2-O3-H13 1°; O1-B2-C4-C5 159°; C5-C6-C7-C8 144°; C6-C7-C8-C9 58°, 1.86
4: H12-O1-B2-O3 0°; O1-B2-O3-H13 1°; O1-B2-C4-C5 -25°; C5-C6-C7-C8 146°; C6-C7-C8-C9 58°, 1.91

OB(O)[C@H]1C[C@@H]1CC[C@H]1CS1

1: H12-O1-B2-O3 0°; O1-B2-O3-H13 -180°; O1-B2-C4-C5 -33°; C5-C6-C7-C8 -152°; C6-C7-C8-C9 180°, 0.00
2: H12-O1-B2-O3 0°; O1-B2-O3-H13 179°; O1-B2-C4-C5 -34°; C5-C6-C7-C8 -160°; C6-C7-C8-C9 63°, 0.16
3: H12-O1-B2-O3 1°; O1-B2-O3-H13 0°; O1-B2-C4-C5 147°; C5-C6-C7-C8 -151°; C6-C7-C8-C9 -179°, 2.14
4: H12-O1-B2-O3 -179°; O1-B2-O3-H13 180°; O1-B2-C4-C5 -30°; C5-C6-C7-C8 -150°; C6-C7-C8-C9 177°, 2.20
5: H12-O1-B2-O3 0°; O1-B2-O3-H13 1°; O1-B2-C4-C5 -31°; C5-C6-C7-C8 -147°; C6-C7-C8-C9 -60°, 2.24

OB(O)[C@H]1C[C@@H]1CC[C@@H]1CS1

1: H12-O1-B2-O3 0°; O1-B2-O3-H13 180°; O1-B2-C4-C5 -34°; C5-C6-C7-C8 79°; C6-C7-C8-C9 62°, 0.00
2: H12-O1-B2-O3 0°; O1-B2-O3-H13 180°; O1-B2-C4-C5 -36°; C5-C6-C7-C8 -153°; C6-C7-C8-C9 180°, 0.00
3: H12-O1-B2-O3 -176°; O1-B2-O3-H13 -176°; O1-B2-C4-C5 -2°; C5-C6-C7-C8 -162°; C6-C7-C8-C9 47°, 0.40
4: H12-O1-B2-O3 0°; O1-B2-O3-H13 0°; O1-B2-C4-C5 149°; C5-C6-C7-C8 -152°; C6-C7-C8-C9 179°, 2.21
5: H12-O1-B2-O3 0°; O1-B2-O3-H13 1°; O1-B2-C4-C5 -32°; C5-C6-C7-C8 84°; C6-C7-C8-C9 -178°, 2.31

CN[C@H]1[C@H](B(O)O)CC[C@H]1C(C)=O

1: C1-N2-C3-C4 173°; C3-C4-B5-O6 -144°; C4-B5-O6-H20 -179°; C4-B5-O7-H21 -1°; C9-C10-C11-C12 -98°; hydrogen bond N2-H···O13 2.18 Å; hydrogen bond O7-H···N2 1.95 Å, 0.00
2: C1-N2-C3-C4 69°; C3-C4-B5-O6 -39°; C4-B5-O6-H20 -176°; C4-B5-O7-H21 -2°; C9-C10-C11-C12 -145°, 6.43
3: C1-N2-C3-C4 67°; C3-C4-B5-O6 -46°; C4-B5-O6-H20 -177°; C4-B5-O7-H21 178°; C9-C10-C11-C12 -90°; hydrogen bond N2-H···O13 2.27 Å, 9.07
4: C1-N2-C3-C4 73°; C3-C4-B5-O6 -53°; C4-B5-O6-H20 1°; C4-B5-O7-H21 0°; C9-C10-C11-C12 -147°, 9.32
5: C1-N2-C3-C4 64°; C3-C4-B5-O6 -54°; C4-B5-O6-H20 -179°; C4-B5-O7-H21 179°; C9-C10-C11-C12 1°; hydrogen bond N2-H···O13 2.25 Å, 9.79

CN[C@H]1[C@H](B(O)O)CC[C@@H]1C(C)=O

1: C1-N2-C3-C4 177°; C3-C4-B5-O6 34°; C4-B5-O6-H20 -2°; C4-B5-O7-H21 -180°; C9-C10-C11-C12 86°; hydrogen bond O6-H···N2 1.97 Å, 0.00
2: C1-N2-C3-C4 176°; C3-C4-B5-O6 35°; C4-B5-O6-H20 -1°; C4-B5-O7-H21 -179°; C9-C10-C11-C12 -62°; hydrogen bond O6-H···N2 1.97 Å, 0.86
3: C1-N2-C3-C4 67°; C3-C4-B5-O6 -125°; C4-B5-O6-H20 179°; C4-B5-O7-H21 -1°; C9-C10-C11-C12 125°, 6.29
4: C1-N2-C3-C4 67°; C3-C4-B5-O6 -47°; C4-B5-O6-H20 3°; C4-B5-O7-H21 -2°; C9-C10-C11-C12 139°, 8.10
5: C1-N2-C3-C4 168°; C3-C4-B5-O6 -118°; C4-B5-O6-H20 179°; C4-B5-O7-H21 -179°; C9-C10-C11-C12 -47°, 8.81

CN[C@@H]1[C@H](B(O)O)CC[C@@H]1C(C)=O

1: C1-N2-C3-C4 -151°; C3-C4-B5-O6 -31°; C4-B5-O6-H20 2°; C4-B5-O7-H21 177°; C9-C10-C11-C12 144°; hydrogen bond O6-H···N2 1.84 Å, 0.00
2: C1-N2-C3-C4 -84°; C3-C4-B5-O6 3°; C4-B5-O6-H20 3°; C4-B5-O7-H21 180°; C9-C10-C11-C12 -25°; hydrogen bond O6-H···N2 1.79 Å, 2.19
3: C1-N2-C3-C4 -150°; C3-C4-B5-O6 -31°; C4-B5-O6-H20 2°; C4-B5-O7-H21 -2°; C9-C10-C11-C12 144°; hydrogen bond O6-H···N2 1.85 Å, 2.93
4: C1-N2-C3-C4 -152°; C3-C4-B5-O6 -122°; C4-B5-O6-H20 178°; C4-B5-O7-H21 -178°; C9-C10-C11-C12 148°, 7.74
5: C1-N2-C3-C4 -158°; C3-C4-B5-O6 61°; C4-B5-O6-H20 -179°; C4-B5-O7-H21 2°; C9-C10-C11-C12 -26°, 8.48